# Conformers of C[C@H](O/C=N/OC(F)F)n1ncnn1, calculated (gas phase, atoms numbered as in the SMILES, hydrogens last, machine-learned potential, ±0.1 kcal/mol)

conformer	shape	energy above the lowest (kcal/mol)
1	C1-C2-O3-C4 170°; C2-O3-C4-N5 -2°; C4-N5-O6-C7 172°; N5-O6-C7-F8 -80°; C1-C2-N10-N11 62°	0.00
2	C1-C2-O3-C4 84°; C2-O3-C4-N5 -3°; C4-N5-O6-C7 -179°; N5-O6-C7-F8 -60°; C1-C2-N10-N11 -153°	0.46
3	C1-C2-O3-C4 84°; C2-O3-C4-N5 -3°; C4-N5-O6-C7 170°; N5-O6-C7-F8 -60°; C1-C2-N10-N11 -155°	0.47
4	C1-C2-O3-C4 170°; C2-O3-C4-N5 -2°; C4-N5-O6-C7 -178°; N5-O6-C7-F8 -60°; C1-C2-N10-N11 -109°	1.02
5	C1-C2-O3-C4 -69°; C2-O3-C4-N5 -1°; C4-N5-O6-C7 -170°; N5-O6-C7-F8 78°; C1-C2-N10-N11 -179°	2.81